Computed reaction enthalpies from bond strengths (gas phase, 298.15 K, bond dissociation enthalpies in kcal/mol, from a machine-learned potential, ±0.6 kcal/mol)

CC(=O)CCOC(=S)CCC(=O)O + OO -> O=C(O)CCC(O)=S + CC(=O)CCOO
Broken: C-O in CC(=O)CCOC(=S)CCC(=O)O 95.8, O-O in OO 50.1
Formed: C-O in O=C(O)CCC(O)=S 103.5, O-O in CC(=O)CCOO 45.5
ΔH = 145.9 - 149.0 = -3.1 kcal/mol